**Bonds broken and formed, computed (isolated molecules, 298.15 K, bond dissociation enthalpies in kcal/mol, machine-learned potential, ±0.5 kcal/mol)**

NN1CCC(Cl)CC1=O + N -> NC1CCN(N)C(=O)C1 + Cl: ΔH 2.3 kcal/mol
  broken: C-Cl in NN1CCC(Cl)CC1=O 84.7, N-H in N 107.2
  formed: C-N in NC1CCN(N)C(=O)C1 86.6, Cl-H in Cl 103.0

CC(C)(C)CC(N)CCO + C -> CC + CC(C)CC(N)CCO: ΔH 3.3 kcal/mol
  broken: C-C in CC(C)(C)CC(N)CCO 84.2, C-H in C 104.7
  formed: C-C in CC 90.0, C-H in CC(C)CC(N)CCO 95.6